**Calculated deprotonation enthalpies of CC(=O)CNC(=O)c1cccc(C(C)=O)c1 (gas phase, 298.15 K, from a machine-learned potential, ±0.6 kcal/mol)**

ion formed	atom	deprotonation enthalpy (kcal/mol)
CC(=O)C[N-]C(=O)c1cccc(C(C)=O)c1	N	340.3
CC(=O)[CH-]NC(=O)c1cccc(C(C)=O)c1	C	345.5
[CH2-]C(=O)CNC(=O)c1cccc(C(C)=O)c1	C	349.6
[CH2-]C(=O)c1cccc(C(=O)NCC(C)=O)c1	C	356.6